## Computed geometry (isolated molecules, Å, at the energy minimum)

### CO[C@]1(Cc2nnc(Cl)[nH]2)C[C@]1(B(O)O)C(F)(F)C#N, C9H10BClF2N4O3

30
CO[C@]1(Cc2nnc(Cl)[nH]2)C[C@]1(B(O)O)C(F)(F)C#N
C 0.412 -1.685 -1.373
H 0.815 -1.633 -2.373
H 0.617 -1.855 1.325
C -0.626 -0.636 -1.010
F -0.096 0.353 -3.118
O -1.790 -2.182 0.578
C 0.975 -0.866 1.054
C 2.880 0.122 -1.233
O -2.624 0.080 0.300
C -0.943 0.399 -2.062
N -1.241 0.983 3.247
O 1.551 0.478 -0.882
H 3.415 -0.309 -0.385
H -3.234 -0.059 1.026
H 0.654 1.963 0.907
Cl -1.110 3.580 2.625
N -0.643 -0.193 2.817
H 2.042 -0.819 1.279
H 3.374 1.038 -1.542
H 0.249 -2.673 -0.971
H 2.884 -0.590 -2.059
H -2.333 -2.263 1.364
C 0.782 -0.597 -0.427
B -1.780 -0.943 0.018
C -0.909 1.786 -1.527
C -0.722 1.935 2.527
N 0.207 1.460 1.658
C 0.210 0.114 1.872
F -2.180 0.171 -2.567
N -0.836 2.843 -1.067

Rotational constants (GHz): 0.457, 0.269, 0.259

### CO[C@]1(Cc2nnc(Cl)[nH]2)C[C@@]1(B(O)O)C(F)(F)C#N, C9H10BClF2N4O3

30
CO[C@]1(Cc2nnc(Cl)[nH]2)C[C@@]1(B(O)O)C(F)(F)C#N
H 1.905 -0.910 0.024
C -0.021 0.012 -0.244
Cl 3.799 4.029 -1.338
H 0.661 -0.862 -2.150
N 2.328 1.915 1.468
N -0.679 -3.232 2.187
O -0.714 1.178 0.093
H 1.171 -0.372 1.523
C 2.050 1.171 0.431
H -4.140 -1.919 -0.093
B -2.474 -1.022 -0.481
H -0.161 1.469 2.080
C -0.402 -2.596 -0.356
C 3.079 2.925 -0.270
C -1.047 1.258 1.484
C -0.903 -1.194 -0.593
H -2.458 0.890 -0.714
H -1.515 0.330 1.819
H 2.425 1.461 -1.658
O -3.205 -2.120 -0.167
F 0.921 -2.737 -0.656
F -1.043 -3.470 -1.158
C -0.574 -3.006 1.060
H -1.753 2.077 1.581
N 2.995 3.046 1.019
C 1.312 -0.119 0.472
N 2.510 1.769 -0.706
H -0.794 0.242 -2.297
O -3.095 0.165 -0.693
C -0.176 -0.380 -1.665

Rotational constants (GHz): 0.626, 0.165, 0.157

### C/N=C/CCO, C4H9NO

15
C/N=C/CCO
H -1.155 -0.515 -1.307
H -1.565 0.703 1.363
N 0.701 0.226 -0.657
H -2.279 -1.636 0.987
H -0.514 -0.419 2.201
O -1.932 -0.826 -0.826
C -1.435 -1.232 0.432
H -0.694 -2.029 0.317
C 0.368 0.531 0.529
C -0.818 -0.080 1.207
C 1.869 0.881 -1.214
H 2.594 0.124 -1.507
H 1.579 1.421 -2.114
H 0.941 1.273 1.100
H 2.339 1.577 -0.513

Rotational constants (GHz): 6.816, 2.196, 1.783

### COC(=O)CNC(=O)CC(F)(F)F, C6H8F3NO3

21
COC(=O)CNC(=O)CC(F)(F)F
H -0.581 3.762 -0.700
H 1.628 -0.048 1.041
H -1.936 2.627 -0.615
H -0.663 0.115 -0.597
F -1.240 3.173 -3.077
C -0.869 2.721 -0.811
F -1.113 1.099 -2.518
C 0.555 -0.239 1.077
O -0.400 -2.062 -0.163
C 0.294 -1.685 0.747
O 0.564 2.495 1.084
C -0.076 1.928 0.218
H -0.324 -4.137 1.445
C -0.633 2.325 -2.244
C 0.730 -3.890 1.356
O 0.931 -2.490 1.596
H 0.237 -0.041 2.101
N -0.159 0.584 0.139
H 1.078 -4.153 0.361
H 1.311 -4.400 2.115
F 0.665 2.316 -2.554

Rotational constants (GHz): 1.609, 0.352, 0.309

### COCCC(=O)C(=O)CCCl, C7H11ClO3

22
COCCC(=O)C(=O)CCCl
C -0.524 0.741 -0.963
C 1.864 0.269 0.683
C 0.812 -1.257 2.114
C -1.755 -0.083 -1.239
C 2.054 0.541 -0.798
C -2.930 0.339 -0.391
H 1.298 1.076 1.156
H 1.716 -1.392 2.714
H 2.842 -0.074 -1.225
O 1.141 -0.942 0.777
O -0.539 1.801 -0.380
O 0.753 -0.394 -2.591
H -1.519 -1.138 -1.104
H -3.045 1.418 -0.385
H 0.199 -0.470 2.559
H -3.848 -0.132 -0.723
H -1.993 0.045 -2.299
H 0.248 -2.184 2.097
H 2.300 1.593 -0.954
Cl -2.691 -0.155 1.311
C 0.787 0.219 -1.549
H 2.830 0.180 1.189

Rotational constants (GHz): 1.183, 0.738, 0.543